One bond to hydrogen stretched or pressed, computed positions (Å) and forces (eV/Å, ±0.009). Atoms in the order of the SMILES, hydrogens last

molecule                        bond    relaxed length (Å)  length (Å)  force on H, away from its neighbour (eV/Å)  energy above the relaxed shape (eV)
COCC(=O)C(C)C                   C7–H15  1.088               1.198       -2.642                                      0.159
C=C[C@H](N/C=C/C(C)C)C1CC1      C9–H25  1.091               1.003       3.725                                       0.150
C#CC/C=C/C=N/C(=O)O             C3–H13  1.093               1.311       -3.815                                      0.514
C=CCN[C@H](C(=O)O)[N+](=O)[O-]  N4–H17  1.010               1.314       -5.444                                      1.127
CC(C)[C@H](Cl)CCP(C)C           C6–H20  1.094               1.204       -2.555                                      0.156
Cc1ccc(CS(N)(=O)=O)cc1          C1–H13  1.088               0.957       6.397                                       0.366
CC#C[C@H]1C=CC2=CC=C[C@H]21     C1–H14  1.089               1.415       -4.453                                      0.988

COCC(=O)C(C)C

{"atoms": ["C", "O", "C", "C", "O", "C", "C", "C", "H", "H", "H", "H", "H", "H", "H", "H", "H", "H", "H", "H"],
 "positions": [[-2.046, 2.169, -0.67], [-1.164, 1.069, -0.635], [0.124, 1.461, -0.234], [1.072, 0.274, -0.177], [2.264, 0.489, -0.17], [0.48, -1.111, -0.064], [-0.168, -1.245, 1.319], [1.533, -2.179, -0.295], [-2.142, 2.627, 0.319], [-1.698, 2.929, -1.375], [-3.015, 1.798, -0.99], [0.101, 1.916, 0.766], [0.553, 2.196, -0.921], [-0.312, -1.182, -0.812], [-0.678, -2.323, 1.428], [0.587, -1.147, 2.1], [-0.936, -0.489, 1.475], [1.991, -2.078, -1.278], [2.327, -2.101, 0.446], [1.083, -3.168, -0.221]],
 "forces": [[-0.03, -0.022, 0.002], [0.005, 0.015, 0.007], [0.005, -0.01, -0.006], [0.022, 0.038, 0.014], [-0.027, -0.013, 0.0], [-0.067, -0.103, 0.027], [-0.986, -2.113, 0.182], [0.022, 0.007, 0.001], [0.003, -0.002, 0.0], [0.002, 0.006, -0.006], [0.022, 0.011, 0.004], [0.0, -0.002, -0.005], [-0.003, 0.003, 0.001], [0.009, 0.001, 0.001], [1.125, 2.38, -0.223], [-0.047, -0.096, 0.003], [-0.045, -0.092, 0.003], [0.002, 0.002, 0.001], [-0.007, -0.006, -0.006], [-0.006, -0.001, 0.0]]}

C=C[C@H](N/C=C/C(C)C)C1CC1

{"atoms": ["C", "C", "C", "N", "C", "C", "C", "C", "C", "C", "C", "C", "H", "H", "H", "H", "H", "H", "H", "H", "H", "H", "H", "H", "H", "H", "H", "H", "H", "H", "H"],
 "positions": [[-0.765, -2.577, -0.307], [-1.218, -1.468, -0.887], [-0.338, -0.38, -1.437], [-0.815, 0.93, -1.028], [-0.532, 1.396, 0.255], [-0.055, 0.692, 1.288], [0.149, 1.28, 2.654], [-0.748, 0.591, 3.681], [1.612, 1.174, 3.078], [-0.33, -0.434, -2.944], [0.838, 0.166, -3.679], [0.65, -1.328, -3.633], [0.295, -2.734, -0.151], [-1.438, -3.35, 0.034], [-2.284, -1.313, -1.023], [0.69, -0.547, -1.081], [-0.661, 1.628, -1.738], [-0.772, 2.445, 0.391], [0.169, -0.362, 1.177], [-0.123, 2.338, 2.612], [-1.799, 0.689, 3.412], [-0.513, -0.474, 3.732], [-0.602, 1.013, 4.676], [2.263, 1.698, 2.38], [1.752, 1.558, 3.994], [1.922, 0.127, 3.105], [-1.305, -0.33, -3.404], [1.633, 0.585, -3.079], [0.654, 0.674, -4.613], [1.323, -1.897, -3.009], [0.335, -1.827, -4.536]],
 "forces": [[0.007, 0.026, -0.008], [-0.02, -0.033, 0.019], [-0.022, 0.004, -0.005], [-0.004, 0.001, 0.032], [-0.003, 0.011, -0.027], [-0.018, -0.006, 0.034], [-0.002, -0.028, -0.084], [0.02, -0.017, -0.014], [-0.443, -1.385, -3.193], [-0.015, 0.011, -0.009], [0.017, 0.004, 0.006], [0.0, -0.004, -0.034], [-0.01, 0.0, 0.0], [0.005, -0.002, -0.006], [0.016, 0.0, -0.002], [0.014, -0.006, 0.003], [0.008, 0.011, -0.017], [-0.004, 0.0, -0.006], [0.004, -0.003, 0.001], [-0.002, 0.009, -0.001], [0.002, 0.006, 0.007], [-0.007, 0.007, -0.001], [-0.007, 0.006, 0.014], [-0.017, -0.033, -0.065], [0.491, 1.439, 3.401], [-0.013, -0.009, -0.073], [0.007, -0.004, 0.007], [-0.004, 0.0, -0.003], [-0.007, -0.002, -0.001], [0.006, -0.007, 0.01], [0.001, 0.004, 0.013]]}

C#CC/C=C/C=N/C(=O)O

{"atoms": ["C", "C", "C", "C", "C", "C", "N", "C", "O", "O", "H", "H", "H", "H", "H", "H", "H"],
 "positions": [[3.426, -1.101, -0.905], [2.326, -1.419, -1.279], [0.985, -1.789, -1.72], [-0.12, -1.038, -1.04], [0.042, -0.101, -0.099], [-1.105, 0.556, 0.487], [-0.969, 1.454, 1.392], [-2.206, 1.999, 1.862], [-3.31, 1.706, 1.503], [-1.98, 2.924, 2.8], [4.399, -0.827, -0.58], [0.834, -2.86, -1.56], [0.887, -1.608, -3.015], [-1.124, -1.298, -1.358], [1.025, 0.189, 0.247], [-2.103, 0.273, 0.144], [-1.024, 2.975, 2.91]],
 "forces": [[0.007, -0.001, 0.01], [-0.144, 0.0, -0.211], [-0.207, 0.502, -3.104], [0.045, -0.05, -0.276], [0.017, 0.048, 0.033], [-0.027, -0.021, 0.009], [0.004, 0.012, 0.011], [0.021, -0.005, -0.009], [-0.015, -0.01, -0.012], [0.02, 0.008, 0.011], [0.004, -0.004, 0.004], [-0.012, 0.066, -0.233], [0.279, -0.54, 3.766], [0.0, -0.011, 0.009], [0.011, 0.01, -0.003], [0.012, -0.003, -0.004], [-0.013, 0.001, -0.001]]}

C=CCN[C@H](C(=O)O)[N+](=O)[O-]

{"atoms": ["C", "C", "C", "N", "C", "C", "O", "O", "N", "O", "O", "H", "H", "H", "H", "H", "H", "H", "H"],
 "positions": [[1.434, -2.209, -0.968], [0.44, -1.502, -1.503], [0.447, -0.007, -1.588], [-0.639, 0.558, -0.79], [-0.537, 0.367, 0.59], [-1.637, 1.126, 1.314], [-2.299, 1.989, 0.811], [-1.746, 0.721, 2.583], [0.797, 0.925, 1.186], [1.398, 0.215, 1.971], [1.146, 2.025, 0.794], [2.312, -1.722, -0.565], [1.396, -3.287, -0.921], [-0.443, -1.999, -1.886], [1.427, 0.378, -1.282], [0.276, 0.31, -2.617], [-0.905, 1.813, -1.074], [-0.504, -0.679, 0.88], [-2.423, 1.27, 2.999]],
 "forces": [[-0.008, 0.007, -0.004], [-0.061, 0.001, 0.057], [0.101, 0.267, -0.093], [-1.321, 4.419, -1.271], [0.042, 0.426, -0.167], [-0.039, 0.021, -0.015], [-0.014, 0.02, 0.054], [-0.016, 0.012, 0.006], [-0.012, 0.072, 0.013], [0.029, -0.017, 0.014], [0.025, -0.033, 0.039], [0.007, 0.004, 0.008], [0.005, -0.007, -0.009], [-0.005, -0.007, -0.003], [0.012, -0.01, -0.013], [0.015, -0.022, 0.029], [1.246, -5.117, 1.41], [-0.021, -0.026, -0.052], [0.015, -0.013, -0.003]]}

CC(C)[C@H](Cl)CCP(C)C

{"atoms": ["C", "C", "C", "C", "Cl", "C", "C", "P", "C", "C", "H", "H", "H", "H", "H", "H", "H", "H", "H", "H", "H", "H", "H", "H", "H", "H", "H", "H"],
 "positions": [[-2.086, -1.794, -1.388], [-1.931, -0.307, -1.682], [-2.22, -0.008, -3.147], [-0.58, 0.259, -1.25], [0.763, -0.516, -2.179], [-0.297, 0.13, 0.237], [0.92, 0.924, 0.696], [1.156, 0.86, 2.524], [2.753, 1.761, 2.618], [1.785, -0.859, 2.689], [-1.976, -2.016, -0.328], [-1.344, -2.371, -1.938], [-3.074, -2.132, -1.699], [-2.66, 0.242, -1.075], [-2.119, 1.056, -3.362], [-1.531, -0.55, -3.793], [-3.235, -0.312, -3.403], [-0.53, 1.309, -1.541], [-0.174, -0.925, 0.485], [-1.272, 0.522, 0.824], [1.821, 0.565, 0.191], [0.792, 1.976, 0.427], [3.494, 1.344, 1.934], [2.592, 2.809, 2.37], [3.142, 1.713, 3.634], [2.163, -1.007, 3.7], [0.975, -1.571, 2.533], [2.584, -1.069, 1.976]],
 "forces": [[0.0, 0.023, -0.016], [-0.015, -0.011, -0.005], [-0.006, -0.01, -0.011], [-0.091, 0.056, 0.061], [0.008, -0.009, 0.021], [-1.785, 0.784, 1.084], [-0.107, 0.012, 0.045], [0.0, 0.007, -0.004], [-0.013, 0.003, -0.026], [-0.014, -0.015, 0.014], [0.0, -0.001, 0.017], [0.008, -0.007, -0.005], [-0.007, 0.0, 0.001], [0.006, -0.003, 0.003], [0.0, 0.001, -0.001], [0.003, -0.005, -0.01], [0.006, 0.005, 0.006], [-0.002, -0.004, 0.005], [-0.081, 0.025, 0.055], [2.065, -0.852, -1.241], [-0.011, -0.021, -0.005], [0.003, 0.017, -0.003], [0.004, -0.002, 0.001], [0.007, 0.002, 0.006], [0.005, -0.006, 0.021], [0.0, 0.003, -0.006], [0.007, 0.006, 0.004], [0.012, 0.002, -0.012]]}

Cc1ccc(CS(N)(=O)=O)cc1

{"atoms": ["C", "C", "C", "C", "C", "C", "S", "N", "O", "O", "C", "C", "H", "H", "H", "H", "H", "H", "H", "H", "H", "H", "H"],
 "positions": [[1.5, -3.238, 0.987], [0.901, -1.87, 0.83], [-0.481, -1.695, 0.784], [-1.036, -0.432, 0.611], [-0.22, 0.689, 0.488], [-0.822, 2.046, 0.292], [-0.791, 2.585, -1.404], [-1.656, 1.415, -2.169], [-1.556, 3.788, -1.491], [0.564, 2.532, -1.853], [1.164, 0.521, 0.532], [1.713, -0.742, 0.703], [2.344, -3.195, 1.437], [0.84, -3.892, 1.555], [1.667, -3.701, 0.014], [-1.131, -2.554, 0.886], [-2.111, -0.317, 0.575], [-1.866, 2.081, 0.597], [-0.273, 2.824, 0.822], [-2.396, 1.826, -2.72], [-1.065, 0.794, -2.703], [1.808, 1.382, 0.423], [2.788, -0.854, 0.741]],
 "forces": [[-5.355, -0.304, -2.862], [-0.13, -0.029, -0.055], [-0.014, 0.033, -0.016], [0.021, -0.039, 0.021], [0.034, 0.005, -0.014], [-0.016, 0.007, 0.016], [0.026, -0.003, 0.001], [-0.01, -0.022, -0.032], [-0.011, 0.011, 0.002], [-0.004, -0.003, 0.002], [-0.048, -0.007, 0.017], [0.021, -0.009, 0.011], [5.636, 0.309, 3.01], [-0.075, 0.002, -0.062], [-0.102, 0.0, -0.037], [0.011, 0.008, 0.002], [-0.025, 0.007, -0.004], [0.008, 0.002, -0.006], [0.006, 0.0, -0.005], [0.006, 0.0, 0.009], [-0.008, 0.015, 0.013], [0.017, 0.014, -0.001], [0.011, 0.001, -0.007]]}

CC#C[C@H]1C=CC2=CC=C[C@H]21

{"atoms": ["C", "C", "C", "C", "C", "C", "C", "C", "C", "C", "C", "H", "H", "H", "H", "H", "H", "H", "H", "H", "H"],
 "positions": [[-3.195, -0.619, 1.499], [-1.809, -0.181, 1.367], [-0.665, 0.185, 1.253], [0.727, 0.604, 1.083], [1.672, -0.573, 1.322], [2.107, -1.111, 0.167], [1.565, -0.342, -0.938], [1.075, -0.54, -2.18], [0.182, 0.584, -2.492], [0.103, 1.429, -1.439], [1.063, 0.964, -0.391], [-3.74, -0.448, 0.573], [-3.697, -0.074, 2.295], [-3.257, -2.0, 1.8], [0.934, 1.432, 1.762], [1.881, -0.948, 2.314], [2.708, -2.003, 0.081], [1.221, -1.404, -2.809], [-0.341, 0.7, -3.429], [-0.451, 2.354, -1.407], [1.901, 1.671, -0.361]],
 "forces": [[0.114, -3.458, 0.734], [-0.265, -0.305, 0.078], [0.04, 0.006, -0.007], [0.005, 0.021, 0.007], [-0.006, -0.023, 0.027], [0.007, 0.001, 0.013], [-0.021, 0.01, -0.037], [0.0, 0.01, 0.025], [0.015, -0.002, 0.023], [-0.011, 0.011, -0.009], [0.009, -0.002, -0.022], [-0.014, -0.313, 0.027], [-0.02, -0.288, 0.115], [0.156, 4.349, -0.945], [-0.002, -0.001, 0.001], [-0.005, 0.009, -0.022], [0.002, -0.002, 0.003], [0.002, -0.009, -0.009], [-0.005, 0.004, -0.011], [0.002, -0.014, 0.002], [-0.006, -0.001, 0.007]]}